Bonds broken and formed (computed, isolated molecules, 298.15 K, bond dissociation enthalpies in kJ/mol, ±3 kJ/mol):

O=[N+]([O-])COc1cccc(C(F)(F)F)c1 + Cl -> O=[N+]([O-])CCl + Oc1cccc(C(F)(F)F)c1
Broken: C-O in O=[N+]([O-])COc1cccc(C(F)(F)F)c1 277.8, Cl-H in Cl 431.1
Formed: C-Cl in O=[N+]([O-])CCl 322.9, O-H in Oc1cccc(C(F)(F)F)c1 373.6
ΔH = 708.9 - 696.5 = 12.4 kJ/mol

O=[N+]([O-])COc1cccc(CO)c1 + OO -> O=[N+]([O-])COO + OCc1cccc(O)c1
Broken: O-C in O=[N+]([O-])COc1cccc(CO)c1 423.9, O-O in OO 209.5
Formed: O-O in O=[N+]([O-])COO 194.1, C-O in OCc1cccc(O)c1 467.1
ΔH = 633.4 - 661.2 = -27.8 kJ/mol